**Reaction energies, calculated (gas phase, 298.15 K, machine-learned potential, ±0.03 eV)**

reaction: ΔH (eV)
- CCc1nc2cc([N+](=O)[O-])c(O)cc2[nH]1 + water, O -> CCc1nc2ccc(O)cc2[nH]1 + nitric acid, O[N+](=O)[O-]: 1.518
- CC(Cl)c1nc2ccc(O)cc2[nH]1 + hydrogen chloride, Cl -> CCc1nc2ccc(O)cc2[nH]1 + chlorine, ClCl: 1.305